# Isomers (calculated, isolated molecules, 298.15 K)

## C6H10O3S (±0.2 kcal/mol)

isomer	relative enthalpy (kcal/mol)
CO[C@@H]1C[C@H](SC)C(=O)O1	1.6
CO[C@@H]1C[C@@H](SC)C(=O)O1	0.0

## C5H7FN2O (±0.19 kcal/mol)

isomer	relative enthalpy (kcal/mol)
N#CC/C(CCF)=N\O	0.7
N#CC/C(CCF)=N/O	0.0

## C19H35NO2S2 (±1 kcal/mol)

isomer	relative enthalpy (kcal/mol)
CN(C)[C@@H]1SCCCC[C@@H]2[C@H](CO[C@H]3CSC[C@H](O)C3)CCC[C@H]21	16.2
CCO[C@@H]1CCC[C@@H]2S[C@H](NC)[C@@H](S[C@H]3CC[C@H](OCC)CC3)[C@H]21	0.0